Isomers, computed (isolated molecules, 298.15 K):

**C14H20F2N4O (±0.9 kcal/mol)**

{"isomer": "Oc1cnc2c(n1)[C@H](C(F)F)[C@H](C[C@@H]1CCNC1)NCC2", "delta_h_relative_to_the_lowest_isomer_listed_kcal_per_mol": 0.0}
{"isomer": "FC(F)[C@]1(O[C@@H]2CCNCN2)CCCc2cnncc2C1", "delta_h_relative_to_the_lowest_isomer_listed_kcal_per_mol": 25.0}

**C13H20N2O5S3 (±1 kcal/mol)**

{"isomer": "CS[C@H]1C[C@H](NO)[C@@H](S(=O)(=O)Nc2ccccc2)[C@@H]1S(C)(=O)=O", "delta_h_relative_to_the_lowest_isomer_listed_kcal_per_mol": 0.0}
{"isomer": "CS(=O)(=O)[C@H]1NCC[C@]2(S(=O)(=O)c3ccon3)[C@@H](S)CCC[C@H]12", "delta_h_relative_to_the_lowest_isomer_listed_kcal_per_mol": 15.0}

**C10H14FNO (±0.6 kcal/mol)**

{"isomer": "CC[C@](N)(O)Cc1ccc(F)cc1", "delta_h_relative_to_the_lowest_isomer_listed_kcal_per_mol": 0.0}
{"isomer": "Cc1cccc(O[C@H](C)CN)c1F", "delta_h_relative_to_the_lowest_isomer_listed_kcal_per_mol": 15.6}
{"isomer": "COc1ccc([C@H](N)CCF)cc1", "delta_h_relative_to_the_lowest_isomer_listed_kcal_per_mol": 18.9}
{"isomer": "COC[C@H](N)Cc1ccc(F)cc1", "delta_h_relative_to_the_lowest_isomer_listed_kcal_per_mol": 20.1}

**C11H12O2 (±0.2 kcal/mol)**

{"isomer": "CC#C/C=C/C=C/C=C/C(=O)OC", "delta_h_relative_to_the_lowest_isomer_listed_kcal_per_mol": 0.0}
{"isomer": "CC#C/C=C/C=C/C=C\\C(=O)OC", "delta_h_relative_to_the_lowest_isomer_listed_kcal_per_mol": 1.3}
{"isomer": "CC#C/C=C/C=C\\C=C\\C(=O)OC", "delta_h_relative_to_the_lowest_isomer_listed_kcal_per_mol": 1.5}
{"isomer": "CC#C/C=C/C=C\\C=C/C(=O)OC", "delta_h_relative_to_the_lowest_isomer_listed_kcal_per_mol": 3.4}